Interaction energies, computed (isolated molecules, molecules kept rigid in the shapes that they have in contact, zero with the same shapes far apart, ±0.004 eV)

**CN(C)CCl and F, N···H**

{"distance_angstrom": 1.28, "energy_ev": -0.069}
{"distance_angstrom": 1.48, "energy_ev": -0.442}
{"distance_angstrom": 1.68, "energy_ev": -0.518}
{"distance_angstrom": 1.88, "energy_ev": -0.480}
{"distance_angstrom": 2.08, "energy_ev": -0.404}
{"distance_angstrom": 2.38, "energy_ev": -0.288}
{"distance_angstrom": 2.68, "energy_ev": -0.197}
{"distance_angstrom": 3.18, "energy_ev": -0.103}
{"distance_angstrom": 3.68, "energy_ev": -0.055}
{"distance_angstrom": 4.68, "energy_ev": -0.017}
{"distance_angstrom": 5.68, "energy_ev": -0.006}
{"distance_angstrom": 7.68, "energy_ev": 0.000}

**NNC(N)=O and O=c1cc[nH]c(=O)[nH]1, N···H**

{"distance_angstrom": 1.49, "energy_ev": -0.256}
{"distance_angstrom": 1.69, "energy_ev": -0.605}
{"distance_angstrom": 1.89, "energy_ev": -0.683}
{"distance_angstrom": 2.09, "energy_ev": -0.641}
{"distance_angstrom": 2.29, "energy_ev": -0.556}
{"distance_angstrom": 2.59, "energy_ev": -0.422}
{"distance_angstrom": 2.89, "energy_ev": -0.311}
{"distance_angstrom": 3.39, "energy_ev": -0.187}
{"distance_angstrom": 3.89, "energy_ev": -0.117}
{"distance_angstrom": 4.89, "energy_ev": -0.053}
{"distance_angstrom": 5.89, "energy_ev": -0.028}
{"distance_angstrom": 7.89, "energy_ev": -0.011}

**NCCC1CC1 and CC(C)=O, N···O**

{"distance_angstrom": 2.82, "energy_ev": -0.137}
{"distance_angstrom": 3.02, "energy_ev": -0.212}
{"distance_angstrom": 3.22, "energy_ev": -0.229}
{"distance_angstrom": 3.42, "energy_ev": -0.219}
{"distance_angstrom": 3.62, "energy_ev": -0.197}
{"distance_angstrom": 3.92, "energy_ev": -0.160}
{"distance_angstrom": 4.22, "energy_ev": -0.125}
{"distance_angstrom": 4.72, "energy_ev": -0.081}
{"distance_angstrom": 5.22, "energy_ev": -0.053}
{"distance_angstrom": 6.22, "energy_ev": -0.025}
{"distance_angstrom": 7.22, "energy_ev": -0.013}
{"distance_angstrom": 9.22, "energy_ev": -0.005}